Isomers (computed, isolated molecules, 298.15 K)

**C9H12NO2P (±0.01 eV)**

{"isomer": "CP(C)[C@@H]1NC(=O)[C@H]1c1ccco1", "enthalpy_above_the_lowest_of_these_ev": 0.000}
{"isomer": "CP(C)[C@@H]1NC(=O)[C@@H]1c1ccco1", "enthalpy_above_the_lowest_of_these_ev": 0.026}

**C16H30N2O3S2 (±0.014 eV)**

{"isomer": "ON[C@@H]1CO[C@@]2(NC[C@H](O)C[C@@H]3CSC[C@H]3S)CCCC[C@@H]2C1", "enthalpy_above_the_lowest_of_these_ev": 0.000}
{"isomer": "ON[C@@H]1CO[C@@]2(NC[C@H](O)C[C@H]3CSC[C@@H]3S)CCCC[C@@H]2C1", "enthalpy_above_the_lowest_of_these_ev": 0.030}
{"isomer": "ON[C@@H]1CO[C@@]2(NC[C@@H](O)C[C@H]3CSC[C@@H]3S)CCCC[C@H]2C1", "enthalpy_above_the_lowest_of_these_ev": 0.149}
{"isomer": "ON[C@@H]1CO[C@@]2(NC[C@H](O)C[C@H]3CSC[C@H]3S)CCCC[C@H]2C1", "enthalpy_above_the_lowest_of_these_ev": 0.399}

**C9H14 (±0.008 eV)**

{"isomer": "C=C(C)/C(C)=C/C1CC1", "enthalpy_above_the_lowest_of_these_ev": 0.000}
{"isomer": "C=C(C)/C(C)=C\\C1CC1", "enthalpy_above_the_lowest_of_these_ev": 0.033}

**C10H9NO2 (±0.01 eV)**

{"isomer": "C=C/C=C/c1ccc([N+](=O)[O-])cc1", "enthalpy_above_the_lowest_of_these_ev": 0.000}
{"isomer": "C=C/C=C\\c1ccc([N+](=O)[O-])cc1", "enthalpy_above_the_lowest_of_these_ev": 0.113}

**C11H18N3O3PS (±0.013 eV)**

{"isomer": "CP(C)N1C[C@@H](S(=O)(=O)c2cccnn2)CC[C@H]1O", "enthalpy_above_the_lowest_of_these_ev": 0.000}
{"isomer": "CP(C)N1C[C@@H](S(=O)(=O)c2cccnn2)CC[C@@H]1O", "enthalpy_above_the_lowest_of_these_ev": 0.038}

**C11H12O3S (±0.011 eV)**

{"isomer": "CC(=O)C[C@@H](O)/C=C/C(=O)c1cccs1", "enthalpy_above_the_lowest_of_these_ev": 0.000}
{"isomer": "CC(=O)C[C@@H](O)/C=C\\C(=O)c1cccs1", "enthalpy_above_the_lowest_of_these_ev": 0.040}

**C13H15NO3 (±0.03 eV)**

{"isomer": "CC(=O)O[C@@H]1CC(=O)N(Cc2ccccc2)C1", "enthalpy_above_the_lowest_of_these_ev": 0.000}
{"isomer": "COC(=O)N1C[C@@H](Cc2ccccc2)CC1=O", "enthalpy_above_the_lowest_of_these_ev": 0.093}
{"isomer": "CC(=O)O[C@@H]1CCN(c2ccccc2)C(=O)C1", "enthalpy_above_the_lowest_of_these_ev": 0.118}
{"isomer": "COC(=O)N1CC[C@@H](c2ccccc2)CC1=O", "enthalpy_above_the_lowest_of_these_ev": 0.242}
{"isomer": "CC(=O)ON1C[C@@H](Cc2ccccc2)CC1=O", "enthalpy_above_the_lowest_of_these_ev": 1.593}

**C9H9FO2 (±0.01 eV)**

{"isomer": "COc1ccc([C@@H]2O[C@H]2F)cc1", "enthalpy_above_the_lowest_of_these_ev": 0.000}
{"isomer": "COc1ccc([C@@H]2O[C@@H]2F)cc1", "enthalpy_above_the_lowest_of_these_ev": 0.039}